Bonds broken and formed, calculated (isolated molecules, 298.15 K, bond dissociation enthalpies in kcal/mol, ±0.5 kcal/mol):

Nc1cocc1C=O + ClCl -> Cl + Nc1c(C=O)coc1Cl; broken H-C in Nc1cocc1C=O 121.0, Cl-Cl in ClCl 57.8; formed H-Cl in Cl 103.0, C-Cl in Nc1c(C=O)coc1Cl 102.9; ΔH 178.8 - 205.9 = -27.1 kcal/mol